# Tautomeric equilibria, computed (isolated molecules, 298.15 K, from a machine-learned potential, ±1.5 kJ/mol)

tautomer A	tautomer B	ΔH (A to B) (kJ/mol)	ΔG (A to B) (kJ/mol)	B at equilibrium (%)
COC=CN=C(C)O	COC=CNC(C)=O	-51	-55	>99
C=C(O)NC=COC	COC=CNC(C)=O	-105	-107	>99